Computed geometry (gas phase, Å, at the energy minimum):

CS(=O)(=O)c1cc(N)n[nH]1, C4H7N3O2S

17
CS(=O)(=O)c1cc(N)n[nH]1 C4H7N3O2S
O 2.575 -0.377 -1.166
N -0.822 -1.930 0.688
N 0.226 -1.472 -0.019
N -2.498 -0.935 2.023
C -1.335 -0.847 1.269
H -2.500 -0.328 2.825
C 0.921 1.390 -2.100
H -0.765 1.328 1.279
O 2.189 1.720 0.133
H 0.190 2.116 -1.756
C 0.403 -0.145 0.132
H 1.712 1.879 -2.665
S 1.706 0.664 -0.698
H 0.846 -2.104 -0.496
H -2.701 -1.886 2.288
C -0.601 0.317 0.955
H 0.455 0.607 -2.692

Rotational constants (GHz): 2.863, 0.722, 0.663

COCC/C(C)=N\O, C5H11NO2

19
COCC/C(C)=N\O C5H11NO2
H -0.849 1.463 2.985
H 0.739 0.704 3.230
N 0.093 0.339 -2.282
C 0.882 -0.205 0.791
H 1.443 0.643 0.385
O 1.507 0.348 -2.239
C 0.073 1.165 2.494
O -0.266 0.253 1.476
C -1.885 -0.463 -1.270
H 1.319 -1.532 -0.817
H 1.720 0.892 -2.999
H -0.151 -1.935 0.088
H -2.213 -0.137 -0.284
H 0.565 2.050 2.082
H -2.337 0.162 -2.036
C 0.435 -1.119 -0.334
H 1.536 -0.750 1.482
C -0.396 -0.384 -1.347
H -2.214 -1.494 -1.406

Rotational constants (GHz): 2.975, 1.274, 1.069

C=C[C@H]1COC(=O)[C@@H]1C=O, C7H8O3

18
C=C[C@H]1COC(=O)[C@@H]1C=O C7H8O3
C -0.817 0.146 0.698
C -0.916 1.609 1.117
H 1.447 1.907 -0.909
H -1.748 -0.092 0.172
C -0.738 -0.743 1.919
O -0.132 2.356 0.314
C 0.302 -0.905 -1.324
C 0.440 1.546 -0.728
H -1.578 -0.648 2.622
H -0.514 -0.774 -2.029
H 1.954 -2.084 -0.773
H -0.160 1.675 -1.630
O -1.560 2.063 2.016
C 1.143 -1.926 -1.471
H 1.032 -2.633 -2.279
C 0.393 0.101 -0.225
H 1.273 -0.106 0.386
O 0.181 -1.494 2.126

Rotational constants (GHz): 1.949, 1.173, 0.797

C#CC[C@H]1C[C@H]1/C=C\[SiH3], C8H12Si

21
C#CC[C@H]1C[C@H]1/C=C\[SiH3] C8H12Si
C -0.242 1.191 0.140
C 1.128 1.458 0.719
C -0.593 -0.161 -0.450
H -2.004 -2.424 1.486
C 0.400 -1.245 -0.521
H -1.280 -4.605 0.792
H 0.984 -3.225 -0.347
H 1.198 1.036 1.723
C 0.156 -2.533 -0.232
C 1.628 4.077 0.818
H 1.896 0.968 0.119
H -1.047 1.670 0.681
C -0.430 1.058 -1.334
H -1.313 1.477 -1.789
Si -1.473 -3.210 0.353
H -1.612 -0.479 -0.270
H -2.488 -3.191 -0.721
H 1.820 5.120 0.855
H 1.395 -0.959 -0.851
H 0.460 1.088 -1.947
C 1.417 2.891 0.777

Rotational constants (GHz): 4.003, 0.513, 0.500

C#CC[C@H]1C[C@@H]1/C=C/[SiH3], C8H12Si

21
C#CC[C@H]1C[C@@H]1/C=C/[SiH3] C8H12Si
H 3.360 -1.392 2.338
C -1.355 -0.381 -0.456
C -1.146 1.704 -3.520
H -1.133 1.509 -4.563
H 2.345 -3.571 2.490
C -1.177 2.206 -0.901
H -2.155 2.607 -0.629
Si 2.104 -2.119 2.611
H -1.853 -0.474 -1.410
H 1.686 -1.855 4.004
H -0.444 2.984 -0.682
H 2.062 -0.166 0.451
C -0.885 0.983 -0.054
C 0.113 -0.061 -0.498
C 0.821 -1.555 1.405
H -0.886 1.183 1.009
C -1.164 1.942 -2.338
H 0.521 0.107 -1.487
H -0.168 -2.005 1.421
H -1.717 -1.036 0.321
C 1.070 -0.608 0.488

Rotational constants (GHz): 4.666, 0.478, 0.472

C#CC[C@H]1C[C@@H]1/C=C\[SiH3], C8H12Si

21
C#CC[C@H]1C[C@@H]1/C=C\[SiH3] C8H12Si
H 0.058 -1.023 2.214
Si 2.266 1.894 1.002
H 0.149 -2.881 0.508
C 1.310 0.645 1.987
C -1.562 -0.731 -1.660
H -2.315 -1.435 -2.018
H 0.534 -2.482 -1.229
C -2.145 0.609 -1.590
H -0.755 -0.733 -2.396
C 0.347 -0.702 0.096
C 0.121 -2.150 -0.287
H 1.478 3.126 0.790
H -1.752 -1.261 0.465
C -2.616 1.714 -1.502
C -1.018 -1.185 -0.326
H -3.031 2.689 -1.428
H 3.487 2.257 1.748
C 0.570 -0.369 1.510
H 1.344 0.746 3.067
H 2.660 1.366 -0.319
H 0.868 -0.093 -0.631

Rotational constants (GHz): 1.766, 0.776, 0.601